## Heats of reaction, calculated (isolated molecules, 298.15 K, ±0.8 kcal/mol)

{"reaction": "CCCOC(=O)c1cccc(C2CC2)c1 + nitric acid (O[N+](=O)[O-]) → CCCOC(=O)c1cc(C2CC2)cc([N+](=O)[O-])c1 + water (O)", "type": "nitration of the aromatic ring with nitric acid", "delta_h_kcal_per_mol": -30.4}
{"reaction": "CCCOC(=O)c1cccc(C2CC2)c1 + hydrogen ([H][H]) → CCCOC(=O)c1cccc(CCC)c1", "type": "opening of the three-membered ring with hydrogen", "delta_h_kcal_per_mol": -35.6}
{"reaction": "CC(C)(C)C1CC(S(C)(=O)=O)CCC1=O + water (O) → CC(C)(C)C1CC(S(C)(=O)=O)CCC1(O)O", "type": "hydration of the carbonyl group", "delta_h_kcal_per_mol": -3.8}
{"reaction": "CC(C)(C)C1CC(S(C)(=O)=O)CCC1=O + methylamine (CN) → CN=C1CCC(S(C)(=O)=O)CC1C(C)(C)C + water (O)", "type": "imine formation with methylamine", "delta_h_kcal_per_mol": 0.5}
{"reaction": "3-phenylpyridine (c1ccc(-c2cccnc2)cc1) + chlorine (ClCl) → Clc1ccc(-c2ccccc2)cn1 + hydrogen chloride (Cl)", "type": "chlorination of the aromatic ring", "delta_h_kcal_per_mol": -30.8}
{"reaction": "3-phenylpyridine (c1ccc(-c2cccnc2)cc1) + nitric acid (O[N+](=O)[O-]) → O=[N+]([O-])c1ccc(-c2ccccc2)cn1 + water (O)", "type": "nitration of the aromatic ring with nitric acid", "delta_h_kcal_per_mol": -28.9}